Bond dissociation enthalpies (calculated, isolated molecules, 298.15 K, some bonds left out, from a machine-learned potential, ±0.02 eV)

CC(=O)CCC(C)OC(C)=O:

| bond | radicals formed | bond dissociation enthalpy (eV) |
| --- | --- | --- |
| C-H | [CH2]C(CCC(C)=O)OC(C)=O + hydrogen atom, [H] | 4.472 |
| C-O | CC(=O)CCC(C)[O] + acetyl radical, C[C]=O | 4.376 |
| C-H | C[C](CCC(C)=O)OC(C)=O + hydrogen atom, [H] | 4.325 |
| C-H | [CH2]C(=O)OC(C)CCC(C)=O + hydrogen atom, [H] | 4.320 |
| C-H | CC(=O)C[CH]C(C)OC(C)=O + hydrogen atom, [H] | 4.318 |
| C-H | [CH2]C(=O)CCC(C)OC(C)=O + hydrogen atom, [H] | 4.240 |
| C-C | CC(=O)CCC(C)O[C]=O + methyl radical, [CH3] | 4.060 |
| C-O | C[CH]CCC(C)=O + CC([O])=O | 4.005 |
| C-H | CC(=O)[CH]CC(C)OC(C)=O + hydrogen atom, [H] | 3.997 |
| C-C | CC(=O)CC[CH]OC(C)=O + methyl radical, [CH3] | 3.973 |
| C-C | [CH2]CC(C)=O + C[CH]OC(C)=O | 3.936 |
| C-C | [CH2]C(C)=O + [CH2]C(C)OC(C)=O | 3.769 |
| C-C | methyl radical, [CH3] + CC(=O)OC(C)CC[C]=O | 3.737 |
| C-C | acetyl radical, C[C]=O + [CH2]CC(C)OC(C)=O | 3.709 |

CC(=O)Nc1nnon1:

| bond | radicals formed | bond dissociation enthalpy (eV) |
| --- | --- | --- |
| C-N | CC([NH])=O + [c]1nnon1 | 5.183 |
| C-H | [CH2]C(=O)Nc1nnon1 + hydrogen atom, [H] | 4.263 |
| C-C | methyl radical, [CH3] + O=[C]Nc1nnon1 | 3.966 |

C#CC1CC(OC)CCC1=O:

| bond | radicals formed | bond dissociation enthalpy (eV) |
| --- | --- | --- |
| C-H | [C]#CC1CC(OC)CCC1=O + hydrogen atom, [H] | 5.779 |
| C-C | [C]#C + COC1C[CH]C(=O)CC1 | 4.965 |
| C-H | C#CC1[CH]C(OC)CCC1=O + hydrogen atom, [H] | 4.317 |
| C-H | C#CC1CC(OC)[CH]CC1=O + hydrogen atom, [H] | 4.301 |
| C-H | C#CC1CC(O[CH2])CCC1=O + hydrogen atom, [H] | 4.152 |
| C-H | C#CC1C[C](OC)CCC1=O + hydrogen atom, [H] | 4.151 |
| C-H | C#CC1CC(OC)C[CH]C1=O + hydrogen atom, [H] | 4.000 |
| C-O | C#CC1C[CH]CCC1=O + methoxy radical, C[O] | 3.755 |
| C-O | C#CC1CC([O])CCC1=O + methyl radical, [CH3] | 3.675 |
| C-H | C#C[C]1CC(OC)CCC1=O + hydrogen atom, [H] | 3.587 |

CCNC(=O)OCNC(C)=O:

| bond | radicals formed | bond dissociation enthalpy (eV) |
| --- | --- | --- |
| N-H | CCNC(=O)OC[N]C(C)=O + hydrogen atom, [H] | 4.801 |
| N-H | CC[N]C(=O)OCNC(C)=O + hydrogen atom, [H] | 4.701 |
| C-N | CC[NH] + CC(=O)NCO[C]=O | 4.477 |
| C-H | [CH2]CNC(=O)OCNC(C)=O + hydrogen atom, [H] | 4.440 |
| C-O | CCN[C]=O + CC(=O)NC[O] | 4.386 |
| C-N | [CH2]OC(=O)NCC + CC([NH])=O | 4.318 |
| C-N | CCNC(=O)OC[NH] + acetyl radical, C[C]=O | 4.289 |
| C-H | [CH2]C(=O)NCOC(=O)NCC + hydrogen atom, [H] | 4.267 |
| C-H | CCNC(=O)O[CH]NC(C)=O + hydrogen atom, [H] | 4.251 |
| C-N | ethyl radical, [CH2]C + CC(=O)NCOC([NH])=O | 4.218 |
| C-H | C[CH]NC(=O)OCNC(C)=O + hydrogen atom, [H] | 4.056 |
| C-C | CCNC(=O)OCN[C]=O + methyl radical, [CH3] | 3.858 |
| C-O | CCNC([O])=O + [CH2]NC(C)=O | 3.787 |
| C-C | methyl radical, [CH3] + [CH2]NC(=O)OCNC(C)=O | 3.654 |

FC(F)(F)c1ccc2c(Cl)c[nH]c2c1:

| bond | radicals formed | bond dissociation enthalpy (eV) |
| --- | --- | --- |
| C-H | FC(F)(F)c1ccc2c(Cl)[c][nH]c2c1 + hydrogen atom, [H] | 5.251 |
| C-F | fluorine atom, [F] + F[C](F)c1ccc2c(Cl)c[nH]c2c1 | 5.171 |
| C-H | FC(F)(F)c1[c]c2[nH]cc(Cl)c2cc1 + hydrogen atom, [H] | 4.994 |
| C-H | FC(F)(F)c1c[c]c2c(Cl)c[nH]c2c1 + hydrogen atom, [H] | 4.975 |
| C-H | FC(F)(F)c1[c]cc2c(Cl)c[nH]c2c1 + hydrogen atom, [H] | 4.965 |
| C-C | F[C](F)F + Clc1c[nH]c2c[c]ccc12 | 4.827 |
| C-Cl | FC(F)(F)c1ccc2[c]c[nH]c2c1 + chlorine atom, [Cl] | 4.407 |
| N-H | FC(F)(F)c1ccc2c(c1)[N]C=C2Cl + hydrogen atom, [H] | 3.913 |

O=C(NC1CCCCC1)NC1CCNC1:

| bond | radicals formed | bond dissociation enthalpy (eV) |
| --- | --- | --- |
| N-H | O=C([N]C1CCNC1)NC1CCCCC1 + hydrogen atom, [H] | 4.414 |
| N-H | O=C([N]C1CCCCC1)NC1CCNC1 + hydrogen atom, [H] | 4.409 |
| C-H | O=C(NC1[CH]CCCC1)NC1CCNC1 + hydrogen atom, [H] | 4.318 |
| C-H | O=C(NC1CC[CH]CC1)NC1CCNC1 + hydrogen atom, [H] | 4.296 |
| C-H | O=C(NC1C[CH]CCC1)NC1CCNC1 + hydrogen atom, [H] | 4.287 |
| C-H | O=C(NC1[CH]CNC1)NC1CCCCC1 + hydrogen atom, [H] | 4.254 |
| C-H | O=C(N[C]1CCNC1)NC1CCCCC1 + hydrogen atom, [H] | 4.184 |
| C-H | O=C(N[C]1CCCCC1)NC1CCNC1 + hydrogen atom, [H] | 4.130 |
| C-N | O=[C]NC1CCNC1 + [NH]C1CCCCC1 | 4.098 |
| C-N | O=[C]NC1CCCCC1 + [NH]C1CCNC1 | 4.069 |
| N-H | O=C(NC1CCCCC1)NC1CC[N]C1 + hydrogen atom, [H] | 4.020 |
| C-N | [NH]C(=O)NC1CCNC1 + [CH]1CCCCC1 | 3.970 |
| C-H | O=C(NC1[CH]NCC1)NC1CCCCC1 + hydrogen atom, [H] | 3.967 |
| C-H | O=C(NC1CCCCC1)NC1C[CH]NC1 + hydrogen atom, [H] | 3.933 |
| C-N | [NH]C(=O)NC1CCCCC1 + [CH]1CCNC1 | 3.889 |

CC(C)(C)COC(=O)NCN:

| bond | radicals formed | bond dissociation enthalpy (eV) |
| --- | --- | --- |
| N-H | CC(C)(C)COC(=O)[N]CN + hydrogen atom, [H] | 4.699 |
| C-H | [CH2]C(C)(C)COC(=O)NCN + hydrogen atom, [H] | 4.442 |
| N-H | CC(C)(C)COC(=O)NC[NH] + hydrogen atom, [H] | 4.441 |
| C-N | CC(C)(C)CO[C]=O + [NH]CN | 4.409 |
| C-O | CC(C)(C)C[O] + NCN[C]=O | 4.286 |
| C-H | CC(C)(C)[CH]OC(=O)NCN + hydrogen atom, [H] | 4.274 |
| C-H | CC(C)(C)COC(=O)N[CH]N + hydrogen atom, [H] | 4.094 |
| C-N | CC(C)(C)COC([NH])=O + [CH2]N | 4.012 |
| C-O | [CH2]C(C)(C)C + NCNC([O])=O | 3.949 |
| C-C | methyl radical, [CH3] + C[C](C)COC(=O)NCN | 3.802 |
| C-C | tert-butyl radical, C[C](C)C + [CH2]OC(=O)NCN | 3.785 |
| C-N | [CH2]NC(=O)OCC(C)(C)C + amino radical, [NH2] | 3.623 |

CC(=O)ONCC#N:

| bond | radicals formed | bond dissociation enthalpy (eV) |
| --- | --- | --- |
| C-C | [CH2]NOC(C)=O + [C]#N | 4.930 |
| C-H | [CH2]C(=O)ONCC#N + hydrogen atom, [H] | 4.288 |
| C-C | methyl radical, [CH3] + N#CCNO[C]=O | 4.187 |
| N-H | CC(=O)O[N]CC#N + hydrogen atom, [H] | 3.885 |
| C-H | CC(=O)ON[CH]C#N + hydrogen atom, [H] | 3.856 |
| C-O | acetyl radical, C[C]=O + N#CCN[O] | 3.107 |
| C-N | CC(=O)O[NH] + [CH2]C#N | 2.837 |
| N-O | CC([O])=O + N#CC[NH] | 2.499 |